Acidities of OCc1ccc2cc(C(F)(F)F)oc2c1, computed (isolated molecules, 298.15 K, ±0.6 kcal/mol)

ion formed: atom; deprotonation enthalpy (kcal/mol)
[O-]Cc1ccc2cc(C(F)(F)F)oc2c1: O; 361.7